**Heats of reaction, computed (gas phase, 298.15 K, ±0.5 to 1 kcal/mol)**

reaction: type | heat of reaction (kcal/mol)
CS(=O)(=O)c1c[nH]c2cc(CN)ccc12 + chlorine (ClCl) -> CS(=O)(=O)c1c[nH]c2cc(CN)cc(Cl)c12 + hydrogen chloride (Cl): chlorination of the aromatic ring | -26.9
CS(=O)(=O)c1c[nH]c2cc(CN)ccc12 + chlorine (ClCl) -> NCc1ccc2c(S(=O)(=O)CCl)c[nH]c2c1 + hydrogen chloride (Cl): chlorination of a saturated carbon | -23.9
[C-]#[N+]COc1ccccc1 + nitric acid (O[N+](=O)[O-]) -> [C-]#[N+]COc1cccc([N+](=O)[O-])c1 + water (O): nitration of the aromatic ring with nitric acid | -29.5
[C-]#[N+]COc1ccccc1 + nitric acid (O[N+](=O)[O-]) -> [C-]#[N+]COc1ccc([N+](=O)[O-])cc1 + water (O): nitration of the aromatic ring with nitric acid | -30.3
O=C1CC([N+](=O)[O-])CCN1Cc1ccccc1 + chlorine (ClCl) -> O=C1C(Cl)C([N+](=O)[O-])CCN1Cc1ccccc1 + hydrogen chloride (Cl): chlorination of a saturated carbon | -24.8
O=C1CC([N+](=O)[O-])CCN1Cc1ccccc1 + nitric acid (O[N+](=O)[O-]) -> O=C1CC([N+](=O)[O-])CCN1Cc1ccc([N+](=O)[O-])cc1 + water (O): nitration of the aromatic ring with nitric acid | -30.6
NC(=O)CC(F)(F)F + methane (C) -> CCC(F)(F)F + formamide (NC=O): exchange of groups with methane | 4.6
NC(=O)CC(F)(F)F + water (O) -> ammonia (N) + O=C(O)CC(F)(F)F: hydrolysis of the C(=O)-N bond | 2.5
C#CCC=CN(C)CC(C)=O + water (O) -> C#CCC(O)CN(C)CC(C)=O: addition of water to the C=C bond | -8.4
C#CCC=CN(C)CC(C)=O + hydrogen ([H][H]) -> C#CCC=CN(C)CC(C)O: hydrogenation of the C=O bond | -16.0
NS(=O)(=O)c1ccc(F)cc1 + chlorine (ClCl) -> NS(=O)(=O)c1ccc(F)c(Cl)c1 + hydrogen chloride (Cl): chlorination of the aromatic ring | -25.8
NS(=O)(=O)c1ccc(F)cc1 + nitric acid (O[N+](=O)[O-]) -> NS(=O)(=O)c1ccc(F)cc1[N+](=O)[O-] + water (O): nitration of the aromatic ring with nitric acid | -22.8
CC(O)=Cc1ccc(N)cc1 + hydrogen chloride (Cl) -> CC(O)(Cl)Cc1ccc(N)cc1: addition of hydrogen chloride to the C=C bond | -14.1
CC(O)=Cc1ccc(N)cc1 + water (O) -> CC(O)(O)Cc1ccc(N)cc1: addition of water to the C=C bond | -14.2
COCC#CCOC + hydrogen ([H][H]) -> COCC=CCOC: hydrogenation of the C#C bond to C=C | -41.9
COCC#CCOC + methane (C) -> CC#CCOC + dimethyl ether (COC): exchange of groups with methane | 2.4